# Calculated reaction thermochemistry (isolated molecules, 298.15 K, machine-learned potential, ±3 kJ/mol)

reaction: heat of reaction (kJ/mol)
Nc1ccc(C(=O)CC=O)cc1 + NO ⇌ Nc1ccc(C(=O)CC=NO)cc1 + O: -59
Nc1ccc(C(=O)CC=O)cc1 + C#N ⇌ N#CC(O)(CC=O)c1ccc(N)cc1: -33